Calculated bond dissociation enthalpies (gas phase, 298.15 K, ±2 kJ/mol)

**COC(=O)c1cc(O)ccn1**

bond: radicals formed; bond dissociation enthalpy (kJ/mol)
- C-O: methyl radical, [CH3] + [O]C(=O)c1cc(O)ccn1; 367.1
- O-H: COC(=O)c1cc([O])ccn1 + hydrogen atom, [H]; 400.6
- C-H: [CH2]OC(=O)c1cc(O)ccn1 + hydrogen atom, [H]; 414.7
- C-C: CO[C]=O + Oc1c[c]ncc1; 420.3
- C-O: methoxy radical, C[O] + O=[C]c1cc(O)ccn1; 421.4
- C-H: COC(=O)c1cc(O)c[c]n1 + hydrogen atom, [H]; 451.4
- C-O: COC(=O)c1c[c]ccn1 + hydroxyl radical, [OH]; 473.2
- C-H: COC(=O)c1cc(O)[c]cn1 + hydrogen atom, [H]; 480.0
- C-H: COC(=O)c1[c]c(O)ccn1 + hydrogen atom, [H]; 483.2

**O=[N+]([O-])C1CCCC(OS(=O)(=O)O)C1**

- C-N: O=[N+][O-] + O=S(=O)(O)OC1C[CH]CCC1; 256.6
- O-S: [O]C1CCCC([N+](=O)[O-])C1 + O=[S](=O)O; 358.9
- C-O: O=[N+]([O-])C1C[CH]CCC1 + [O]S(=O)(=O)O; 382.5
- C-H: O=[N+]([O-])[C]1CCCC(OS(=O)(=O)O)C1 + hydrogen atom, [H]; 382.7
- O-S: O=[N+]([O-])C1CCCC(O[S](=O)=O)C1 + hydroxyl radical, [OH]; 390.3
- C-H: O=[N+]([O-])C1C[CH]CC(OS(=O)(=O)O)C1 + hydrogen atom, [H]; 417.8
- C-H: O=[N+]([O-])C1CCC[C](OS(=O)(=O)O)C1 + hydrogen atom, [H]; 419.0
- C-H: O=[N+]([O-])C1[CH]CCC(OS(=O)(=O)O)C1 + hydrogen atom, [H]; 419.1
- C-H: O=[N+]([O-])C1CC[CH]C(OS(=O)(=O)O)C1 + hydrogen atom, [H]; 420.4
- C-H: O=[N+]([O-])C1[CH]C(OS(=O)(=O)O)CCC1 + hydrogen atom, [H]; 422.7
- O-H: [O]S(=O)(=O)OC1CCCC([N+](=O)[O-])C1 + hydrogen atom, [H]; 456.9

**CC(=O)Nc1coc(S(C)(=O)=O)n1**

- C-S: CC(=O)Nc1coc([S](=O)=O)n1 + methyl radical, [CH3]; 317.0
- C-S: CC(=O)Nc1co[c]n1 + C[S](=O)=O; 336.7
- C-N: acetyl radical, C[C]=O + CS(=O)(=O)c1nc([NH])co1; 350.1
- C-C: methyl radical, [CH3] + CS(=O)(=O)c1nc(N[C]=O)co1; 380.5
- C-H: [CH2]C(=O)Nc1coc(S(C)(=O)=O)n1 + hydrogen atom, [H]; 410.1
- N-H: CC(=O)[N]c1coc(S(C)(=O)=O)n1 + hydrogen atom, [H]; 411.3
- C-H: [CH2]S(=O)(=O)c1nc(NC(C)=O)co1 + hydrogen atom, [H]; 440.0
- C-N: CC([NH])=O + CS(=O)(=O)c1n[c]co1; 498.9
- C-H: CC(=O)Nc1[c]oc(S(C)(=O)=O)n1 + hydrogen atom, [H]; 518.8